## Electron affinities of radicals (computed, isolated molecules, 298.15 K, machine-learned potential, ±0.03 eV)

radical,anion,electron affinity (eV)
C#CC1CC(C[NH])OC1=O,C#CC1CC(C[NH-])OC1=O,1.493
C#CC1C[C](Cc2ccccc2)C(=O)O1,C#CC1C[C-](Cc2ccccc2)C(=O)O1,2.011
C#C[C]1CC(Cc2ccccc2)OC1=O,C#C[C-]1CC(Cc2ccccc2)OC1=O,2.105
C#C[C]1CC(CN)OC1=O,C#C[C-]1CC(CN)OC1=O,2.142
[C]#CC1CC(CN)OC1=O,[C-]#CC1CC(CN)OC1=O,3.472
[C]#CC1CC(Cc2ccccc2)OC1=O,[C-]#CC1CC(Cc2ccccc2)OC1=O,3.528
[C]#CC1CC(Cc2ccccc2)C(=O)O1,[C-]#CC1CC(Cc2ccccc2)C(=O)O1,3.573